## Conformers of CC(=O)N(C)C1(OC/C(=N\O)NCc2cncnc2)CC1 (calculated, isolated molecules, atoms numbered as in the SMILES, hydrogens last, ±0.1 kcal/mol)

conformer	shape	energy above the lowest (kcal/mol)
1	C1-C2-N4-C5 6°; C2-N4-C6-O7 -105°; N4-C6-O7-C8 71°; C6-O7-C8-C9 72°; O7-C8-C9-N10 70°; hydrogen bond N12-H···O3 1.90 Å	0.00
2	C1-C2-N4-C5 12°; C2-N4-C6-O7 -103°; N4-C6-O7-C8 76°; C6-O7-C8-C9 -78°; O7-C8-C9-N10 -58°; hydrogen bond N12-H···O3 2.05 Å	3.50
3	C1-C2-N4-C5 13°; C2-N4-C6-O7 -90°; N4-C6-O7-C8 84°; C6-O7-C8-C9 -111°; O7-C8-C9-N10 -167°	3.56
4	C1-C2-N4-C5 -176°; C2-N4-C6-O7 -74°; N4-C6-O7-C8 -64°; C6-O7-C8-C9 -171°; O7-C8-C9-N10 -166°	3.89
5	C1-C2-N4-C5 178°; C2-N4-C6-O7 76°; N4-C6-O7-C8 63°; C6-O7-C8-C9 82°; O7-C8-C9-N10 -136°	4.46